**Computed reaction enthalpies from bond strengths (isolated molecules, 298.15 K, bond dissociation enthalpies in kJ/mol, from a machine-learned potential, ±2 kJ/mol)**

N#Cc1ccnnn1 + F → N#Cc1nnncc1F + [H][H]: ΔH 97 kJ/mol
  broken: C-H in N#Cc1ccnnn1 472, F-H in F 570
  formed: C-F in N#Cc1nnncc1F 510, H-H in [H][H] 435